Relaxed molecules, calculated positions (Å). Atoms in no particular order

atom	x (Å)	y (Å)	z (Å)
C1	2.154	0.325	1.402
C2	-0.050	-0.070	0.261
H3	-2.388	-0.269	-2.039
O4	1.697	-0.044	2.460
H5	3.203	0.656	1.314
F6	-3.987	-1.112	-0.253
O7	-0.660	0.017	-1.010
H8	-2.397	-0.912	0.997
C9	-1.964	-0.354	-1.051
H10	1.429	0.838	-1.904
C11	1.963	0.788	-0.969
H12	-0.095	-1.098	0.636
H13	3.001	1.090	-0.949
H14	-0.579	0.562	0.982
C15	1.373	0.369	0.154
C16	-2.699	-0.784	-0.028

SMILES: C=C(C=O)CO/C=C/F


atom	x (Å)	y (Å)	z (Å)
C1	-1.037	0.424	-0.793
H2	0.977	-0.063	1.679
Cl3	-0.219	1.695	-1.635
H4	-2.066	0.314	-1.093
C5	0.949	-0.258	0.607
C6	-0.462	-0.340	0.130
H7	1.495	0.529	0.096
H8	-1.100	-1.096	0.573
H9	1.462	-1.205	0.438

SMILES: C/C=C\Cl


atom	x (Å)	y (Å)	z (Å)
O1	2.791	-0.813	0.990
O2	1.183	0.729	1.120
H3	-1.287	-1.709	-0.638
H4	1.184	-1.638	-0.867
S5	-0.106	0.279	-2.552
C6	-1.506	1.521	-0.572
C7	-0.723	-0.908	-0.158
H8	-1.086	2.397	-1.069
H9	-2.546	1.427	-0.895
H10	-1.207	-0.666	0.785
C11	-0.769	0.295	-1.071
H12	0.708	-2.307	0.681
C13	1.543	-0.372	0.776
C14	0.698	-1.399	0.078
H15	3.267	-0.098	1.432
O16	-1.530	1.657	0.827
H17	-0.616	1.603	1.132

SMILES: O=C(O)CCC(=S)CO


atom	x (Å)	y (Å)	z (Å)
H1	0.609	-2.039	0.058
C2	0.488	0.135	1.859
H3	0.858	0.882	2.557
H4	0.218	-0.762	2.424
H5	-1.465	-1.073	-0.146
C6	-0.689	-0.311	-0.230
H7	-1.639	0.562	1.555
H8	-1.116	0.038	-3.391
C9	-0.963	0.471	-1.495
Cl10	2.299	1.200	0.129
H11	1.167	-0.973	-1.221
H12	-0.535	1.640	0.710
C13	-0.696	0.604	1.013
H14	2.341	-0.866	1.218
C15	0.699	-0.993	-0.240
H16	-1.899	1.027	-1.387
O17	-1.050	-0.453	-2.571
C18	1.521	-0.275	0.823
H19	-0.153	1.189	-1.660

SMILES: OC[C@@H]1CC[C@H](Cl)C1


atom	x (Å)	y (Å)	z (Å)
H1	0.732	-0.510	-1.956
H2	-3.429	0.425	-1.028
H3	-2.325	-0.464	-2.976
H4	1.760	0.584	0.120
C5	0.222	-0.459	-0.989
O6	-0.644	-0.697	1.605
C7	1.223	-0.365	0.143
H8	-2.552	1.933	-2.710
H9	2.795	-0.094	4.424
H10	-0.383	-1.363	-0.906
H11	1.974	-1.156	0.083
O12	-0.415	1.781	-0.474
Si13	-2.356	0.653	-2.011
C14	-0.701	0.744	-1.044
C15	2.153	-0.203	3.584
C16	1.406	-0.329	2.646
C17	0.541	-0.479	1.484

SMILES: C#CC(=O)CCC(=O)[SiH3]


atom	x (Å)	y (Å)	z (Å)
O1	-1.060	1.427	0.575
Cl2	1.971	0.262	-2.667
C3	-1.371	-1.159	0.771
C4	1.357	0.823	-1.123
O5	0.368	-0.113	-0.701
H6	2.175	0.846	-0.411
H7	-0.768	-2.062	0.765
H8	-2.042	-1.119	-0.081
H9	-1.923	-1.070	1.702
S10	-0.305	0.228	0.708
O11	0.690	0.135	1.722
H12	0.909	1.801	-1.260

SMILES: CS(=O)(=O)OCCl


atom	x (Å)	y (Å)	z (Å)
H1	-0.681	-0.102	-3.771
H2	-1.005	-1.042	-1.695
C3	0.955	-1.089	0.222
C4	1.361	-0.174	2.428
C5	1.534	-0.126	1.050
H6	1.271	-2.001	-1.693
C7	0.368	-1.214	4.470
F8	-0.690	-0.462	4.813
H9	-0.245	-2.867	0.177
H10	1.819	0.570	3.062
O11	-2.131	1.099	-3.552
H12	2.128	0.664	0.610
O13	0.118	-0.456	-3.343
F14	1.417	-0.734	5.147
C15	0.017	-2.161	2.180
C16	-0.130	-0.432	-1.950
H17	0.788	1.487	-2.934
C18	0.199	-2.106	0.805
S19	-2.108	1.404	-2.084
C20	-0.394	1.018	-1.529
H21	-1.174	3.533	-2.536
O22	0.562	1.871	-2.075
C23	1.106	-1.010	-1.270
H24	-0.406	1.136	-0.444
C25	0.600	-1.193	2.989
H26	-0.564	-2.957	2.622
H27	1.963	-0.391	-1.535
F28	0.128	-2.448	4.924
H29	-1.851	3.430	-0.880
H30	-2.950	3.580	-2.278
C31	-2.002	3.180	-1.929

SMILES: C[S@@](=O)[C@H](O)[C@@H](O)Cc1ccc(C(F)(F)F)cc1


atom	x (Å)	y (Å)	z (Å)
C1	2.869	1.377	1.714
C2	0.994	-0.666	1.646
C3	1.454	-1.131	-0.784
C4	1.714	-0.363	0.490
H5	0.451	0.929	-2.348
H6	-2.698	1.515	0.258
H7	3.600	2.173	1.734
H8	-0.562	-2.926	-1.026
H9	2.320	1.613	3.777
H10	3.212	0.915	-0.354
C11	-0.838	-1.927	-1.338
H12	-5.499	-0.401	-2.247
H13	-1.840	-1.775	-1.717
C14	1.211	0.037	2.824
C15	0.046	-0.924	-1.282
H16	-2.072	-0.130	0.195
H17	0.649	-0.215	3.713
C18	2.151	1.063	2.861
C19	2.650	0.667	0.537
C20	-2.440	0.695	-0.415
C21	-1.363	1.153	-1.363
H22	0.256	-1.460	1.618
H23	2.163	-0.802	-1.547
C24	-3.651	0.269	-1.119
C25	-4.633	-0.088	-1.721
C26	-0.283	0.446	-1.711
H27	1.624	-2.196	-0.619
H28	-1.484	2.147	-1.774

SMILES: C#CC/C=C\C(=C)Cc1ccccc1